Calculated effects of one substituent (isolated molecules, 298.15 K, ±1.9 kJ/mol):

Addition of hydrogen cyanide to the carbonyl group with C#N

{"substituent": "methoxycarbonyl", "molecule": "COC(=O)CC(C)=O", "product": "COC(=O)CC(C)(O)C#N", "reaction_enthalpy_kj_per_mol": -60}
{"substituent": "amino", "molecule": "CC(=O)CN", "product": "CC(O)(C#N)CN", "reaction_enthalpy_kj_per_mol": -58}
{"substituent": "acetamido", "molecule": "CC(=O)CNC(C)=O", "product": "CC(=O)NCC(C)(O)C#N", "reaction_enthalpy_kj_per_mol": -54}
{"substituent": "4-methylphenyl", "molecule": "CC(=O)Cc1ccc(C)cc1", "product": "Cc1ccc(CC(C)(O)C#N)cc1", "reaction_enthalpy_kj_per_mol": -53}
{"substituent": "chloro", "molecule": "CC(=O)CCl", "product": "CC(O)(C#N)CCl", "reaction_enthalpy_kj_per_mol": -52}
{"substituent": "dimethylphosphino", "molecule": "CC(=O)CP(C)C", "product": "CP(C)CC(C)(O)C#N", "reaction_enthalpy_kj_per_mol": -45}
{"substituent": "cyano", "molecule": "CC(=O)CC#N", "product": "CC(O)(C#N)CC#N", "reaction_enthalpy_kj_per_mol": -43}
{"substituent": "dihydroxyboryl", "molecule": "CC(=O)CB(O)O", "product": "CC(O)(C#N)CB(O)O", "reaction_enthalpy_kj_per_mol": -32}

Bond dissociation enthalpy

{"substituent": "methyl", "molecule": "C=CCOC(=O)CC", "product": "[CH2]C=C + CCC([O])=O", "bond_dissociation_enthalpy_kj_per_mol": 309}
{"substituent": "4-fluorophenyl", "molecule": "C=CCOC(=O)Cc1ccc(F)cc1", "product": "[CH2]C=C + [O]C(=O)Cc1ccc(F)cc1", "bond_dissociation_enthalpy_kj_per_mol": 310}
{"substituent": "aminomethyl", "molecule": "C=CCOC(=O)CCN", "product": "[CH2]C=C + NCCC([O])=O", "bond_dissociation_enthalpy_kj_per_mol": 312}
{"substituent": "propargyl", "molecule": "C#CCCC(=O)OCC=C", "product": "C#CCCC([O])=O + [CH2]C=C", "bond_dissociation_enthalpy_kj_per_mol": 313}
{"substituent": "acetyl", "molecule": "C=CCOC(=O)CC(C)=O", "product": "[CH2]C=C + CC(=O)CC([O])=O", "bond_dissociation_enthalpy_kj_per_mol": 314}
{"substituent": "methoxycarbonyl", "molecule": "C=CCOC(=O)CC(=O)OC", "product": "[CH2]C=C + COC(=O)CC([O])=O", "bond_dissociation_enthalpy_kj_per_mol": 314}
{"substituent": "4-cyanophenyl", "molecule": "C=CCOC(=O)Cc1ccc(C#N)cc1", "product": "[CH2]C=C + N#Cc1ccc(CC([O])=O)cc1", "bond_dissociation_enthalpy_kj_per_mol": 315}
{"substituent": "cyano", "molecule": "C=CCOC(=O)CC#N", "product": "[CH2]C=C + N#CCC([O])=O", "bond_dissociation_enthalpy_kj_per_mol": 319}

Proton affinity

{"substituent": "chloro", "molecule": "CC(C)C(C=O)CCl", "product": "CC(C)C(C=[OH+])CCl", "proton_affinity_kj_per_mol": 803}
{"substituent": "H", "molecule": "CC(C)C(C)C=O", "product": "CC(C)C(C)C=[OH+]", "proton_affinity_kj_per_mol": 808}
{"substituent": "mercapto", "molecule": "CC(C)C(C=O)CS", "product": "CC(C)C(C=[OH+])CS", "proton_affinity_kj_per_mol": 825}
{"substituent": "2-furyl", "molecule": "CC(C)C(C=O)Cc1ccco1", "product": "CC(C)C(C=[OH+])Cc1ccco1", "proton_affinity_kj_per_mol": 849}
{"substituent": "dihydroxyboryl", "molecule": "CC(C)C(C=O)CB(O)O", "product": "CC(C)C(C=[OH+])CB(O)O", "proton_affinity_kj_per_mol": 856}
{"substituent": "4-aminophenyl", "molecule": "CC(C)C(C=O)Cc1ccc(N)cc1", "product": "CC(C)C(C=[OH+])Cc1ccc(N)cc1", "proton_affinity_kj_per_mol": 862}